Conformers of CP(C)[C@H](C=O)CS(C)(=O)=O (calculated, isolated molecules, atoms numbered as in the SMILES, hydrogens last, ±0.1 kcal/mol)

conformer	shape	relative energy (kcal/mol)
1	C1-P2-C4-C5 54°; P2-C4-C5-O6 -95°; P2-C4-C7-S8 -168°; C4-C7-S8-C9 -103°	0.00
2	C1-P2-C4-C5 -175°; P2-C4-C5-O6 -110°; P2-C4-C7-S8 -166°; C4-C7-S8-C9 -104°	0.24
3	C1-P2-C4-C5 -174°; P2-C4-C5-O6 -100°; P2-C4-C7-S8 -149°; C4-C7-S8-C9 -168°	0.93
4	C1-P2-C4-C5 -61°; P2-C4-C5-O6 -100°; P2-C4-C7-S8 -170°; C4-C7-S8-C9 -106°	1.17
5	C1-P2-C4-C5 100°; P2-C4-C5-O6 -122°; P2-C4-C7-S8 -78°; C4-C7-S8-C9 -159°	1.62